A distorted molecule, computed positions (Å) and forces (eV/Å, ±0.009). Atoms in the order of the SMILES, hydrogens last

C=C(C)/C=C/C=C\C=C/CCl

Energy above the relaxed shape: 0.441 eV

atom	x (Å)	y (Å)	z (Å)	Fx (eV/Å)	Fy (eV/Å)	Fz (eV/Å)
C1	-1.480	4.125	0.889	0.567	-1.602	-0.397
C2	-1.171	2.974	0.197	0.450	1.512	3.587
C3	-1.370	2.862	-1.228	-0.034	-0.316	-1.650
C4	-0.575	1.862	0.986	-0.936	2.098	-0.607
C5	-0.228	0.732	0.396	0.999	-1.741	1.637
C6	0.359	-0.319	1.233	0.559	-2.521	-3.683
C7	0.805	-1.560	0.738	-1.115	2.266	0.492
C8	0.715	-2.027	-0.629	-0.395	0.781	0.561
C9	1.120	-3.208	-1.093	-0.377	-0.010	-1.365
C10	1.777	-4.259	-0.354	-0.016	-0.431	2.450
Cl11	0.777	-5.750	-0.259	-0.152	-0.138	-0.218
H12	-1.307	4.228	1.955	0.024	-0.261	-0.099
H13	-1.887	4.982	0.416	-0.309	0.518	-0.522
H14	-0.456	2.677	-1.800	0.089	-0.062	0.272
H15	-2.032	2.034	-1.450	-0.249	-0.188	-0.173
H16	-1.794	3.765	-1.641	-0.252	0.232	-0.030
H17	-0.417	2.021	2.059	-0.114	-0.070	-0.475
H18	-0.366	0.566	-0.642	-0.088	-0.082	-0.678
H19	0.488	-0.147	2.248	0.080	0.430	1.673
H20	1.167	-2.248	1.456	0.449	-0.492	0.639
H21	0.223	-1.376	-1.328	-0.023	0.201	-0.229
H22	0.942	-3.437	-2.144	0.012	0.120	0.197
H23	2.702	-4.559	-0.772	0.842	-0.296	-0.542
H24	1.950	-4.018	0.717	-0.015	0.057	-0.836